**Isomers of C12H11N, calculated (gas phase, 298.15 K, machine-learned potential, ±1 kJ/mol)**

| isomer | ΔH relative to the lowest isomer listed (kJ/mol) |
| --- | --- |
| C#C/C=C(/c1ccncc1)C1CC1 | 0.0 |
| C#C/C=C(\c1ccncc1)C1CC1 | 3.6 |